# Conformers (calculated, gas phase, atoms numbered as in the SMILES, hydrogens last, machine-learned potential, ±0.1 kcal/mol)

## C[C@@H]1[C@@H](F)[C@@]2(Oc3nnn[nH]3)C[C@@H](C(N)=O)[C@]12NN

conformer: shape | relative energy (kcal/mol)
- 1: C3-C5-O6-C7 89°; C5-O6-C7-N8 -3°; C12-C13-C14-N15 -28°; C13-C14-N15-H29 176°; C13-C17-N18-N19 -103°; hydrogen bond N19-H···O16 2.10 Å | 0.00
- 2: C3-C5-O6-C7 89°; C5-O6-C7-N8 -7°; C12-C13-C14-N15 146°; C13-C14-N15-H29 -176°; C13-C17-N18-N19 -105° | 0.39
- 3: C3-C5-O6-C7 89°; C5-O6-C7-N8 -2°; C12-C13-C14-N15 -33°; C13-C14-N15-H29 14°; C13-C17-N18-N19 -108°; hydrogen bond N19-H···O16 2.05 Å | 1.27
- 4: C3-C5-O6-C7 89°; C5-O6-C7-N8 -4°; C12-C13-C14-N15 39°; C13-C14-N15-H29 20°; C13-C17-N18-N19 -104° | 3.11

## C[C@@H]1[C@@H](F)[C@]2(Oc3nnn[nH]3)C[C@H](C(N)=O)[C@@]12NN

- 1: C3-C5-O6-C7 -92°; C5-O6-C7-N8 -14°; C12-C13-C14-N15 150°; C13-C14-N15-H29 173°; C13-C17-N18-N19 86°; hydrogen bond N19-H···O16 2.29 Å | 0.00
- 2: C3-C5-O6-C7 -92°; C5-O6-C7-N8 -14°; C12-C13-C14-N15 23°; C13-C14-N15-H29 173°; C13-C17-N18-N19 87°; hydrogen bond N19-H···O16 2.07 Å | 2.41
- 3: C3-C5-O6-C7 -91°; C5-O6-C7-N8 -19°; C12-C13-C14-N15 41°; C13-C14-N15-H29 172°; C13-C17-N18-N19 97°; hydrogen bond N19-H···O16 2.03 Å | 3.37

## C[C@@H]1[C@@H](F)C[C@@H](Br)CCC[C@H]1NN

- 1: C10-C11-N12-N13 -65°; C11-N12-N13-H30 88° | 0.00
- 2: C10-C11-N12-N13 69°; C11-N12-N13-H30 -153° | 0.12
- 3: C10-C11-N12-N13 -70°; C11-N12-N13-H30 -29° | 0.32
- 4: C10-C11-N12-N13 60°; C11-N12-N13-H30 157° | 1.01
- 5: C10-C11-N12-N13 -153°; C11-N12-N13-H30 91° | 1.90